Heats of reaction, calculated (isolated molecules, 298.15 K, from a machine-learned potential, ±3 kJ/mol):

reaction	type	heat of reaction (kJ/mol)	Gibbs energy of reaction (kJ/mol)
CSc1nc(F)cs1 + nitric acid, O[N+](=O)[O-] → CSc1nc(F)c([N+](=O)[O-])s1 + water, O	nitration of the aromatic ring with nitric acid	-90.7	-85.2
CSc1nc(F)cs1 + hydrogen peroxide, OO → CS(=O)c1nc(F)cs1 + water, O	oxidation of the sulfur atom with hydrogen peroxide	-198.7	-192.2
CSc1nc(F)cs1 + chlorine, ClCl → CSc1nc(F)c(Cl)s1 + hydrogen chloride, Cl	chlorination of the aromatic ring	-95.0	-93.5
CSc1nc(F)cs1 + chlorine, ClCl → Fc1csc(SCCl)n1 + hydrogen chloride, Cl	chlorination of a saturated carbon	-104.3	-100.6
CN(CCN)C(=O)C[SiH3] + water, O → CNCCN + O=C(O)C[SiH3]	hydrolysis of the C(=O)-N bond	30.4	20.9
CN(CCN)C(=O)C[SiH3] + methane, C → CCN(C)C(=O)C[SiH3] + methylamine, CN	exchange of groups with methane	24.1	11.3
CN(CCN)C(=O)C[SiH3] + chlorine, ClCl → CN(CCN)C(=O)C([SiH3])Cl + hydrogen chloride, Cl	chlorination of a saturated carbon	-105.2	-105.3
CN(CCN)C(=O)C[SiH3] + methane, C → CC[SiH3] + CN(C=O)CCN	exchange of groups with methane	36.8	23.3
CSC(C)CS + methane, C → CCS + CCSC	exchange of groups with methane	21.1	10.5
CSC(C)CS + chlorine, ClCl → CSC(CS)CCl + hydrogen chloride, Cl	chlorination of a saturated carbon	-118.5	-117.0
CSC(C)CS + chlorine, ClCl → CSC(C)(Cl)CS + hydrogen chloride, Cl	chlorination of a saturated carbon	-127.7	-123.6
CSC(C)CS + hydrogen peroxide, OO → CC(CS)S(C)=O + water, O	oxidation of the sulfur atom with hydrogen peroxide	-216.5	-211.7
Cc1cc([N+](=O)[O-])cc([N+](=O)[O-])c1 + nitric acid, O[N+](=O)[O-] → Cc1cc([N+](=O)[O-])c([N+](=O)[O-])c([N+](=O)[O-])c1 + water, O	nitration of the aromatic ring with nitric acid	-47.8	-40.9
Cc1cc([N+](=O)[O-])cc([N+](=O)[O-])c1 + chlorine, ClCl → Cc1cc([N+](=O)[O-])c(Cl)c([N+](=O)[O-])c1 + hydrogen chloride, Cl	chlorination of the aromatic ring	-64.3	-62.9
Cc1cc([N+](=O)[O-])cc([N+](=O)[O-])c1 + nitric acid, O[N+](=O)[O-] → Cc1cc([N+](=O)[O-])cc([N+](=O)[O-])c1[N+](=O)[O-] + water, O	nitration of the aromatic ring with nitric acid	-73.6	-65.3
Cc1cc([N+](=O)[O-])cc([N+](=O)[O-])c1 + chlorine, ClCl → O=[N+]([O-])c1cc(CCl)cc([N+](=O)[O-])c1 + hydrogen chloride, Cl	chlorination of a saturated carbon	-105.2	-100.6
C=CC(S(C)=O)S(C)(=O)=O + hydrogen, [H][H] → CCC(S(C)=O)S(C)(=O)=O	hydrogenation of the C=C bond	-126.7	-88.6
C=CC(S(C)=O)S(C)(=O)=O + water, O → CS(=O)C(CCO)S(C)(=O)=O	addition of water to the C=C bond	-45.3	7.1
C=CC(S(C)=O)S(C)(=O)=O + chlorine, ClCl → C=CC(Cl)(S(C)=O)S(C)(=O)=O + hydrogen chloride, Cl	chlorination of a saturated carbon	-105.5	-101.4
C=CC(S(C)=O)S(C)(=O)=O + hydrogen chloride, Cl → CS(=O)C(CCCl)S(C)(=O)=O	addition of hydrogen chloride to the C=C bond	-64.8	-17.2
C=CCC1=NCCO1 + hydrogen bromide, Br → CC(Br)CC1=NCCO1	addition of hydrogen bromide to the C=C bond	-83.4	-36.9
C=CCC1=NCCO1 + hydrogen chloride, Cl → ClCCCC1=NCCO1	addition of hydrogen chloride to the C=C bond	-70.6	-23.2
C=CCC1=NCCO1 + hydrogen bromide, Br → BrCCCC1=NCCO1	addition of hydrogen bromide to the C=C bond	-79.8	-31.7
C=CCC1=NCCO1 + bromine, BrBr → BrCC(Br)CC1=NCCO1	addition of bromine to the C=C bond	-125.3	-76.6